Conformers, calculated (isolated molecules, atoms numbered as in the SMILES, hydrogens last, ±0.1 kcal/mol)

**CO[C@H]1SCC[C@H]2NCNC[C@@H]21**

conformer	shape	energy above the lowest (kcal/mol)
1	C1-O2-C3-S4 69°	0.00
2	C1-O2-C3-S4 69°	0.36
3	C1-O2-C3-S4 -64°	2.68
4	C1-O2-C3-S4 72°	4.48
5	C1-O2-C3-S4 167°	4.88

**CO[C@H]1SCCC[C@]2(NO)OCCC[C@@H]12**

conformer	shape	energy above the lowest (kcal/mol)
1	C1-O2-C3-S4 67°; C7-C8-N9-O10 -39°; C8-N9-O10-H27 -109°; C7 on C8 equatorial; N9 on C8 axial; C3 on C15 equatorial; hydrogen bond N9-H···O2 2.13 Å	0.00
2	C1-O2-C3-S4 67°; C7-C8-N9-O10 176°; C8-N9-O10-H27 -97°; C7 on C8 equatorial; N9 on C8 axial; C3 on C15 equatorial; hydrogen bond O10-H···O2 1.99 Å	1.16
3	C1-O2-C3-S4 66°; C7-C8-N9-O10 -38°; C8-N9-O10-H27 -111°; C7 on C8 equatorial; N9 on C8 axial; C3 on C15 equatorial; hydrogen bond N9-H···O2 2.04 Å	1.53
4	C1-O2-C3-S4 66°; C7-C8-N9-O10 -43°; C8-N9-O10-H27 -112°; C7 on C8 equatorial; N9 on C8 axial; C3 on C15 equatorial; hydrogen bond N9-H···O2 2.04 Å	4.20